Proton affinities, calculated (isolated molecules, 298.15 K, machine-learned potential, ±3 kJ/mol):

**O=C(Nc1cccc(Cl)c1)Nc1cnccn1**

| ion formed | atom | proton affinity (kJ/mol) |
| --- | --- | --- |
| O=C(Nc1cccc(Cl)c1)Nc1cncc[nH+]1 | N | 926 |
| [OH+]=C(Nc1cccc(Cl)c1)Nc1cnccn1 | O | 915 |
| O=C(Nc1cccc(Cl)c1)Nc1c[nH+]ccn1 | N | 900 |

**O=C(Nc1cccc2c1NC2)NC1CCCCC1**

| ion formed | atom | proton affinity (kJ/mol) |
| --- | --- | --- |
| O=C(Nc1cccc2c1[NH2+]C2)NC1CCCCC1 | N | 986 |
| [OH+]=C(Nc1cccc2c1NC2)NC1CCCCC1 | O | 961 |

**O=C(Nc1cccc2cccnc12)c1cccnc1**

| ion formed | atom | proton affinity (kJ/mol) |
| --- | --- | --- |
| O=C(Nc1cccc2ccc[nH+]c12)c1cccnc1 | N | 962 |
| O=C(Nc1cccc2cccnc12)c1ccc[nH+]c1 | N | 943 |

**O=C(Nc1cccc2nccnc12)c1ccccc1**

| ion formed | atom | proton affinity (kJ/mol) |
| --- | --- | --- |
| O=C(Nc1cccc2ncc[nH+]c12)c1ccccc1 | N | 944 |
| O=C(Nc1cccc2[nH+]ccnc12)c1ccccc1 | N | 913 |
| [OH+]=C(Nc1cccc2nccnc12)c1ccccc1 | O | 911 |

**O=C(Nc1cccc2nncnc12)C1CC2NCCC21**

| ion formed | atom | proton affinity (kJ/mol) |
| --- | --- | --- |
| O=C(Nc1cccc2nncnc12)C1CC2[NH2+]CCC21 | N | 990 |
| O=C(Nc1cccc2nnc[nH+]c12)C1CC2NCCC21 | N | 910 |
| O=C(Nc1cccc2n[nH+]cnc12)C1CC2NCCC21 | N | 910 |
| [OH+]=C(Nc1cccc2nncnc12)C1CC2NCCC21 | O | 910 |
| O=C(Nc1cccc2[nH+]ncnc12)C1CC2NCCC21 | N | 902 |

**O=C(Nc1ccccc1)C(=O)C1(Sc2cnns2)CC1**

| ion formed | atom | proton affinity (kJ/mol) |
| --- | --- | --- |
| O=C(Nc1ccccc1)C(=O)C1(Sc2c[nH+]ns2)CC1 | N | 904 |
| O=C(Nc1ccccc1)C(=O)C1(Sc2cn[nH+]s2)CC1 | N | 894 |
| O=C(C(=[OH+])Nc1ccccc1)C1(Sc2cnns2)CC1 | O | 881 |
| O=C(Nc1ccccc1)C(=[OH+])C1(Sc2cnns2)CC1 | O | 841 |

**O=C(Nc1ccccc1)NC1CCCCC1C(=O)O**

| ion formed | atom | proton affinity (kJ/mol) |
| --- | --- | --- |
| O=C(O)C1CCCCC1NC(=[OH+])Nc1ccccc1 | O | 953 |

**O=C(Nc1ccccc1)Nc1ccccc1NC(=O)n1cncn1**

| ion formed | atom | proton affinity (kJ/mol) |
| --- | --- | --- |
| O=C(Nc1ccccc1NC(=[OH+])Nc1ccccc1)n1cncn1 | O | 940 |
| O=C(Nc1ccccc1)Nc1ccccc1NC(=O)n1c[nH+]cn1 | N | 928 |
| O=C(Nc1ccccc1)Nc1ccccc1NC(=O)n1cnc[nH+]1 | N | 912 |
| O=C(Nc1ccccc1)Nc1ccccc1NC(=[OH+])n1cncn1 | O | 907 |

**O=C(Nc1ccccc1)Nc1cncc(CCCc2nnco2)c1**

| ion formed | atom | proton affinity (kJ/mol) |
| --- | --- | --- |
| O=C(Nc1ccccc1)Nc1c[nH+]cc(CCCc2nnco2)c1 | N | 980 |
| O=C(Nc1ccccc1)Nc1cncc(CCCc2[nH+]nco2)c1 | N | 972 |
| O=C(Nc1ccccc1)Nc1cncc(CCCc2n[nH+]co2)c1 | N | 969 |

**O=C(Nc1ccccc1)Nc1ncc2c3c(ccc2n1)CSCC3**

| ion formed | atom | proton affinity (kJ/mol) |
| --- | --- | --- |
| O=C(Nc1ccccc1)Nc1ncc2c3c(ccc2[nH+]1)CSCC3 | N | 972 |
| O=C(Nc1ccccc1)Nc1nc2ccc3c(c2c[nH+]1)CCSC3 | N | 963 |
| [OH+]=C(Nc1ccccc1)Nc1ncc2c3c(ccc2n1)CSCC3 | O | 958 |
| O=C(Nc1ccccc1)Nc1ncc2c3c(ccc2n1)C[SH+]CC3 | S | 834 |

**O=C(Nc1ccccc1)c1c[nH]cn1**

| ion formed | atom | proton affinity (kJ/mol) |
| --- | --- | --- |
| O=C(Nc1ccccc1)c1c[nH]c[nH+]1 | N | 934 |
| [OH+]=C(Nc1ccccc1)c1c[nH]cn1 | O | 929 |